## Electron affinities of radicals (calculated, isolated molecules, 298.15 K, ±0.5 kcal/mol)

| radical | anion | electron affinity (kcal/mol) |
| --- | --- | --- |
| CC(C)n1nnc(C([O])=O)n1 | CC(C)n1nnc(C(=O)[O-])n1 | 87.1 |
| [CH2]C(=O)Nc1ccc2nc(S)[nH]c2c1 | [CH2-]C(=O)Nc1ccc2nc(S)[nH]c2c1 | 46.0 |
| CC(=O)[N]c1ccc2nc(S)[nH]c2c1 | CC(=O)[N-]c1ccc2nc(S)[nH]c2c1 | 62.3 |
| CC(=O)Nc1ccc2nc([S])[nH]c2c1 | CC(=O)Nc1ccc2nc([S-])[nH]c2c1 | 67.8 |
| CC(=O)Nc1ccc2c(c1)[N]C(S)=N2 | CC(=O)Nc1ccc2nc(S)[n-]c2c1 | 75.7 |
| [CH2]S(=O)(=O)c1c[nH]c(CN)n1 | [CH2-]S(=O)(=O)c1c[nH]c(CN)n1 | 47.9 |
| CS(=O)(=O)C1=C[N]C(CN)=N1 | CS(=O)(=O)c1c[n-]c(CN)n1 | 82.9 |
| O=C([CH]C(F)(F)F)c1cccc(C(F)(F)F)c1 | O=C([CH-]C(F)(F)F)c1cccc(C(F)(F)F)c1 | 74.2 |
| C=C[CH]C(=O)C=CCSC | C=C[CH-]C(=O)C=CCSC | 50.8 |
| COC[N]C(=O)C(N)Br | COC[N-]C(=O)C(N)Br | 78.8 |
| COC(=O)[CH]OC(=O)CS(C)(=O)=O | COC(=O)[CH-]OC(=O)CS(C)(=O)=O | 54.2 |
| COC(=O)COC(=O)[CH]S(C)(=O)=O | COC(=O)COC(=O)[CH-]S(C)(=O)=O | 76.2 |
| [CH2]S(=O)(=O)CC(=O)OCC(=O)OC | [CH2-]S(=O)(=O)CC(=O)OCC(=O)OC | 60.0 |
| CO[C](O)C(=O)OCNC(C)=O | CO[C-](O)C(=O)OCNC(C)=O | 34.2 |
| COC([O])C(=O)OCNC(C)=O | COC([O-])C(=O)OCNC(C)=O | 68.5 |
| COC(O)C(=O)OC[N]C(C)=O | COC(O)C(=O)OC[N-]C(C)=O | 81.9 |
| [CH2]C(=O)NCOC(=O)C(O)OC | [CH2-]C(=O)NCOC(=O)C(O)OC | 46.8 |
| N#C[CH]OCOCC(N)=O | N#C[CH-]OCOCC(N)=O | 41.9 |
| N#CCOCO[CH]C(N)=O | N#CCOCO[CH-]C(N)=O | 41.1 |
| N#CCOCOCC([NH])=O | N#CCOCOCC([NH-])=O | 74.7 |